## Bonds broken and formed (computed, isolated molecules, 298.15 K, bond dissociation enthalpies in kcal/mol, machine-learned potential, ±0.4 kcal/mol)

CC#CB(O)O + CCl → C + OB(O)C#CCCl
Broken: H-C in CC#CB(O)O 90.5, C-Cl in CCl 83.6
Formed: H-C in C 104.7, C-Cl in OB(O)C#CCCl 69.0
ΔH = 174.1 - 173.7 = 0.4 kcal/mol

CC#CC + Cl → CC#CCCl + [H][H]
Broken: C-H in CC#CC 90.8, Cl-H in Cl 103.0
Formed: C-Cl in CC#CCCl 70.1, H-H in [H][H] 104.1
ΔH = 193.8 - 174.2 = 19.6 kcal/mol

CC#CC#CC + S → CS + C#CC#CC
Broken: C-C in CC#CC#CC 123.9, S-H in S 90.9
Formed: C-S in CS 74.4, C-H in C#CC#CC 130.8
ΔH = 214.8 - 205.2 = 9.6 kcal/mol

CC#CC(C)C + F → CF + CC#CCC
Broken: C-C in CC#CC(C)C 77.6, F-H in F 136.3
Formed: C-F in CF 110.3, C-H in CC#CCC 88.4
ΔH = 213.9 - 198.7 = 15.2 kcal/mol

CC#CC1CCC1 + ClCl → CC#CC1CCC1Cl + Cl
Broken: C-H in CC#CC1CCC1 101.4, Cl-Cl in ClCl 57.8
Formed: C-Cl in CC#CC1CCC1Cl 88.4, H-Cl in Cl 103.0
ΔH = 159.2 - 191.4 = -32.2 kcal/mol

CC#CC=O + Br → O=CC#CBr + C
Broken: C-C in CC#CC=O 126.9, Br-H in Br 87.2
Formed: C-Br in O=CC#CBr 95.3, C-H in C 104.7
ΔH = 214.1 - 200.0 = 14.1 kcal/mol